Reaction enthalpies from bond strengths, computed (isolated molecules, 298.15 K, bond dissociation enthalpies in kJ/mol, machine-learned potential, ±2 kJ/mol):

CCc1cnc(C#N)cn1 + chloromethane, CCl → CC(C)c1cnc(C#N)cn1 + hydrogen chloride, Cl: ΔH -37 kJ/mol
  broken: C-H in CCc1cnc(C#N)cn1 360, C-Cl in chloromethane, CCl 350
  formed: C-C in CC(C)c1cnc(C#N)cn1 316, H-Cl in hydrogen chloride, Cl 431

CN(C)CC(=O)OCC(N)=O + water, O → CN(C)CC(=O)OCO + formamide, NC=O: ΔH 49 kJ/mol
  broken: C-C in CN(C)CC(=O)OCC(N)=O 365, O-H in water, O 496
  formed: C-O in CN(C)CC(=O)OCO 419, C-H in formamide, NC=O 393

CCN1CCC(C(C)C)C1 + ammonia, N → CC(C)C1CCN(CN)C1 + methane, C: ΔH 17 kJ/mol
  broken: C-C in CCN1CCC(C(C)C)C1 341, N-H in ammonia, N 449
  formed: C-N in CC(C)C1CCN(CN)C1 335, C-H in methane, C 438

C#CC1CCC(=O)CC1 + methane, C → CC1CCC(=O)CC1 + acetylene, C#C: ΔH 27 kJ/mol
  broken: C-C in C#CC1CCC(=O)CC1 521, C-H in methane, C 438
  formed: C-C in CC1CCC(=O)CC1 375, C-H in acetylene, C#C 557